**Electron affinities of radicals (calculated, gas phase, 298.15 K, ±2 kJ/mol)**

{"radical": "O=C([CH]CF)COC(F)(F)F", "anion": "O=C([CH-]CF)COC(F)(F)F", "electron_affinity_kj_per_mol": 258}
{"radical": "O=C([CH]OC(F)(F)F)CCF", "anion": "O=C([CH-]OC(F)(F)F)CCF", "electron_affinity_kj_per_mol": 236}
{"radical": "COCC(c1ccnnc1)c1onnc1[N]N", "anion": "COCC(c1ccnnc1)c1onnc1[N-]N", "electron_affinity_kj_per_mol": 164}
{"radical": "COCC(c1ccnnc1)c1onnc1N[NH]", "anion": "COCC(c1ccnnc1)c1onnc1N[NH-]", "electron_affinity_kj_per_mol": 141}
{"radical": "[NH]C(=O)CC=C=O", "anion": "[NH-]C(=O)CC=C=O", "electron_affinity_kj_per_mol": 302}
{"radical": "NC(=O)[CH]C=C=O", "anion": "NC(=O)[CH-]C=C=O", "electron_affinity_kj_per_mol": 135}
{"radical": "[O]C(=O)c1cccc2ccc(C3CC3)cc12", "anion": "O=C([O-])c1cccc2ccc(C3CC3)cc12", "electron_affinity_kj_per_mol": 351}